Conformers, computed (gas phase, atoms numbered as in the SMILES, hydrogens last, machine-learned potential, ±0.004 eV):

**CS(=O)(=O)[C@H]1CC[C@H]2CCNC[C@@]2(B(O)O)C1**

conformer: shape | ΔE (eV)
1: C1-S2-C5-C6 57°; C12-C13-B14-O15 12°; C13-B14-O15-H34 175°; C13-B14-O16-H35 -175° | 0.000
2: C1-S2-C5-C6 -70°; C12-C13-B14-O15 12°; C13-B14-O15-H34 176°; C13-B14-O16-H35 -175° | 0.023
3: C1-S2-C5-C6 64°; C12-C13-B14-O15 -69°; C13-B14-O15-H34 176°; C13-B14-O16-H35 -175° | 0.027
4: C1-S2-C5-C6 -65°; C12-C13-B14-O15 -71°; C13-B14-O15-H34 176°; C13-B14-O16-H35 -176° | 0.030

**CS(=O)(=O)[C@H]1CC[C@@H]2CCNC[C@]2(B(O)O)C1**

1: C1-S2-C5-C6 177°; C12-C13-B14-O15 -69°; C13-B14-O15-H34 178°; C13-B14-O16-H35 179°; S2 on C5 axial; C9 on C8 axial; C12 on C13 equatorial; B14 on C13 axial; C7 on C8 equatorial; B14 on C13 equatorial; C17 on C13 axial | 0.000
2: C1-S2-C5-C6 64°; C12-C13-B14-O15 165°; C13-B14-O15-H34 176°; C13-B14-O16-H35 -176°; S2 on C5 equatorial; C9 on C8 equatorial; C12 on C13 axial; B14 on C13 equatorial; C7 on C8 axial; B14 on C13 axial; C17 on C13 equatorial | 0.077
3: C1-S2-C5-C6 -63°; C12-C13-B14-O15 168°; C13-B14-O15-H34 177°; C13-B14-O16-H35 -176°; S2 on C5 equatorial; C9 on C8 equatorial; C12 on C13 axial; B14 on C13 equatorial; C7 on C8 axial; B14 on C13 axial; C17 on C13 equatorial | 0.088
4: C1-S2-C5-C6 78°; C12-C13-B14-O15 -88°; C13-B14-O15-H34 -25°; C13-B14-O16-H35 7°; S2 on C5 axial; C9 on C8 axial; C12 on C13 equatorial; B14 on C13 axial; C7 on C8 equatorial; B14 on C13 equatorial; C17 on C13 axial; hydrogen bond O15-H···O3 2.06 Å | 0.105

**CS(=O)(=O)[C@H]1CC[C@@H]2CCNC[C@@]2(B(O)O)C1**

1: C1-S2-C5-C6 64°; C12-C13-B14-O15 -29°; C13-B14-O15-H34 -1°; C13-B14-O16-H35 -179°; S2 on C5 equatorial; C9 on C8 equatorial; C12 on C13 equatorial; B14 on C13 axial; C7 on C8 equatorial; B14 on C13 axial; C17 on C13 equatorial; hydrogen bond O15-H···N11 1.82 Å | 0.000
2: C1-S2-C5-C6 -62°; C12-C13-B14-O15 -29°; C13-B14-O15-H34 -1°; C13-B14-O16-H35 -178°; S2 on C5 equatorial; C9 on C8 equatorial; C12 on C13 equatorial; B14 on C13 axial; C7 on C8 equatorial; B14 on C13 axial; C17 on C13 equatorial; hydrogen bond O15-H···N11 1.82 Å | 0.039
3: C1-S2-C5-C6 61°; C12-C13-B14-O15 -128°; C13-B14-O15-H34 179°; C13-B14-O16-H35 180°; S2 on C5 equatorial; C9 on C8 equatorial; C12 on C13 equatorial; B14 on C13 axial; C7 on C8 equatorial; B14 on C13 axial; C17 on C13 equatorial | 0.370
4: C1-S2-C5-C6 62°; C12-C13-B14-O15 15°; C13-B14-O15-H34 175°; C13-B14-O16-H35 -178°; S2 on C5 equatorial; C9 on C8 equatorial; C12 on C13 equatorial; B14 on C13 axial; C7 on C8 equatorial; B14 on C13 axial; C17 on C13 equatorial | 0.444

**CS(=O)(=O)[C@H]1CC[C@H]2CCO[C@H]2[C@@H]1CC(=O)[C@@H]1C[C@H]([N+](=O)[O-])C1**

1: C1-S2-C5-C6 53°; C12-C13-C14-C15 -75°; C13-C14-C15-O16 13°; C14-C15-C17-C18 -155°; C18-C19-N20-O21 -144°; S2 on C5 equatorial; C9 on C8 axial; O11 on C12 equatorial; C14 on C13 equatorial | 0.000
2: C1-S2-C5-C6 54°; C12-C13-C14-C15 -79°; C13-C14-C15-O16 21°; C14-C15-C17-C18 -69°; C18-C19-N20-O21 -42°; S2 on C5 equatorial; C9 on C8 axial; O11 on C12 equatorial; C14 on C13 equatorial | 0.006
3: C1-S2-C5-C6 52°; C12-C13-C14-C15 -77°; C13-C14-C15-O16 20°; C14-C15-C17-C18 -68°; C18-C19-N20-O21 0°; S2 on C5 equatorial; C9 on C8 axial; O11 on C12 equatorial; C14 on C13 equatorial | 0.016
4: C1-S2-C5-C6 -77°; C12-C13-C14-C15 80°; C13-C14-C15-O16 50°; C14-C15-C17-C18 -68°; C18-C19-N20-O21 30°; S2 on C5 equatorial; C9 on C8 axial; O11 on C12 equatorial; C14 on C13 equatorial | 0.059
5: C1-S2-C5-C6 -70°; C12-C13-C14-C15 -77°; C13-C14-C15-O16 22°; C14-C15-C17-C18 -64°; C18-C19-N20-O21 -50°; S2 on C5 equatorial; C9 on C8 axial; O11 on C12 equatorial; C14 on C13 equatorial | 0.062

**CS(=O)(=O)[C@H]1CC[C@H]2OCCC[C@H]21**

1: C1-S2-C5-C6 71°; C7 on C8 axial; C5 on C13 equatorial | 0.000
2: C1-S2-C5-C6 -176°; C7 on C8 axial; C5 on C13 equatorial | 0.017
3: C1-S2-C5-C6 -51°; C7 on C8 equatorial; C5 on C13 axial | 0.034
4: C1-S2-C5-C6 68° | 0.056
5: C1-S2-C5-C6 -46°; C7 on C8 axial; C5 on C13 equatorial | 0.090

**CS(=O)(=O)[C@H]1CC[C@@H]2OCCC[C@H]12**

1: C1-S2-C5-C6 68°; C7 on C8 equatorial; C5 on C13 axial | 0.000
2: C1-S2-C5-C6 -178°; C7 on C8 equatorial; C5 on C13 axial | 0.043
3: C1-S2-C5-C6 69° | 0.172
4: C1-S2-C5-C6 174°; C7 on C8 axial; C5 on C13 equatorial | 0.188
5: C1-S2-C5-C6 63° | 0.204